**Reaction energies (computed, isolated molecules, 298.15 K, machine-learned potential, ±0.03 eV)**

| reaction | type | heat of reaction (eV) | ΔG (eV) |
| --- | --- | --- | --- |
| C=CCOP(=O)(O)OC + hydrogen chloride, Cl = COP(=O)(O)OCC(C)Cl | addition of hydrogen chloride to the C=C bond | -0.783 | -0.285 |
| NC(=O)c1c[nH]c(S)n1 + chlorine, ClCl = NC(=O)c1nc(S)[nH]c1Cl + hydrogen chloride, Cl | chlorination of the aromatic ring | -1.045 | -1.008 |